**Geometry, computed (gas phase, Å, at the energy minimum)**

NC(=O)c1nc(C(F)(F)F)cc2cncnc12, C9H5F3N4O

Rotational constants (GHz): 0.679, 0.371, 0.254

22
NC(=O)c1nc(C(F)(F)F)cc2cncnc12 C9H5F3N4O
C -1.2512 -2.4678 -1.8869
F 1.9862 3.3474 -0.5750
C 0.1369 -0.2312 -1.4708
C 0.8531 1.4017 0.0934
H -1.3189 -0.8174 4.0274
N -1.1798 -0.3863 3.1308
C -0.4413 -0.9544 -0.4141
C -0.7304 -1.1926 2.1351
F 0.6664 3.5019 1.1221
C 0.8153 0.9772 -1.2031
H -0.9337 0.5871 3.0990
N 0.3194 0.7149 1.1321
C -0.2768 -0.4317 0.9080
F 2.5468 2.4759 1.3140
H 0.4071 -0.2739 -3.6267
O -0.6713 -2.4002 2.1961
N -0.6980 -1.8775 -2.9851
C -0.0271 -0.7757 -2.7687
C 1.5197 2.6930 0.4927
H -1.8278 -3.3610 -2.0829
H 1.2705 1.5500 -1.9977
N -1.1650 -2.0796 -0.6399

NC(=O)c1nc(/C(F)=C/c2c[nH]cn2)n(CCc2ccnnc2)n1, C14H13FN8O

Rotational constants (GHz): 0.365, 0.177, 0.136

37
NC(=O)c1nc(/C(F)=C/c2c[nH]cn2)n(CCc2ccnnc2)n1 C14H13FN8O
O -4.0698 3.8397 -0.5161
H -0.5646 -0.6451 -2.7049
C 1.4502 -2.9304 1.3303
C -2.7072 1.9094 -0.2373
C 1.6234 1.3640 -0.5173
N -2.2815 1.8309 -1.4850
N 3.3265 -0.2222 0.0904
F -0.0092 -1.5643 -0.7326
N -3.9757 2.8491 1.5292
H 0.9911 2.1902 -0.2190
H 1.7707 -2.9181 0.3059
N -1.4784 0.7439 -1.4586
C -3.6539 2.9702 0.2202
N 2.0602 -3.7011 2.2795
H 2.4534 -0.7297 -2.9959
H -1.4318 0.6829 -3.4945
C -1.4459 0.2314 -0.2035
N 0.4965 -2.5636 3.3485
C 0.4770 -2.2292 2.0060
C 1.4536 -3.4457 3.4711
C -0.4345 -1.2158 1.5310
C -0.7584 0.4215 -2.6827
N -2.2257 0.9505 0.5913
H 0.2997 2.2851 -2.7047
C 2.4330 -0.2462 -2.0263
H 1.7499 -3.9303 4.3847
H -3.6135 2.0839 2.0677
H 0.9389 1.0647 -3.8055
C 2.5322 0.8026 0.3806
H -0.9798 -0.6499 2.2718
H 2.8404 -4.3132 2.1264
C -0.6358 -0.8849 0.2536
H 2.6248 1.1784 1.3902
N 3.2809 -0.7469 -1.1378
H -4.6270 3.5000 1.9251
C 1.5508 0.8118 -1.7783
C 0.5394 1.2265 -2.8036

NC(=O)c1nc(/C(F)=C\c2c[nH]cn2)n(CCc2ccnnc2)n1, C14H13FN8O

Rotational constants (GHz): 0.328, 0.220, 0.205

37
NC(=O)c1nc(/C(F)=C\c2c[nH]cn2)n(CCc2ccnnc2)n1 C14H13FN8O
C 1.4952 -1.6229 -1.6774
H 2.3781 -1.0187 -1.4873
C 0.6697 2.3909 1.0052
N -1.0212 2.5797 2.3616
C -1.5964 -0.0973 -2.0791
N -3.4908 -1.2951 -2.8963
H 2.0858 -3.1718 -0.3296
C -0.4973 -1.6845 1.1505
N -0.8965 -1.0173 2.2296
C 1.6092 2.1718 -0.0777
O -3.7980 0.7736 -2.0069
H -2.8458 -2.0439 -3.0653
H 0.3834 -3.2247 -0.7820
C 1.7613 -1.1522 1.5293
H -1.2915 -2.1538 0.5829
C 1.4567 1.4058 -1.1581
N -0.9465 1.0224 -1.6886
H 2.8191 -1.1694 1.3017
H 1.6509 -2.1895 -2.5930
H 1.9649 0.0808 3.2913
C -0.7004 2.2861 1.0668
C 0.3030 0.6081 -1.5650
H -1.9413 2.5347 2.7592
C 0.1314 2.8420 3.0278
F 2.4999 1.2744 -2.0204
H -4.4765 -1.4331 -3.0160
H 2.5762 2.6432 0.0443
C 1.2000 -2.5598 -0.5043
C 1.2915 -0.4620 2.6439
H -1.4362 2.0685 0.3156
N 0.3913 -0.7049 -1.8858
C -3.0699 -0.1444 -2.3170
C 0.8344 -1.8042 0.7414
N 0.0079 -0.4028 2.9908
H 0.1504 3.0871 4.0750
N -0.8272 -1.1709 -2.2102
N 1.1752 2.7541 2.2430

NC(=O)c1nc(C(F)F)cc(F)c1F, C7H4F4N2O

Rotational constants (GHz): 0.940, 0.500, 0.344

18
NC(=O)c1nc(C(F)F)cc(F)c1F C7H4F4N2O
C 0.7943 -0.7055 -0.1103
O 2.6180 -2.2404 0.0428
H -1.5854 1.4708 1.9925
C 0.5268 -0.9128 -1.4595
H -2.1590 1.1363 -1.7231
F -1.3398 2.9762 0.7096
F -3.0614 1.6424 0.6556
C 1.9312 -1.4049 0.5937
H 2.8139 -1.4365 2.4180
F -0.8014 -0.4366 -3.3229
C -0.9732 0.7586 0.0506
N 2.0940 -1.0028 1.8723
C -0.5465 -0.2394 -2.0391
C -1.7370 1.6982 0.9404
C -1.3216 0.6126 -1.2880
N 0.0416 0.1272 0.6228
F 1.2390 -1.7139 -2.2249
H 1.4663 -0.3295 2.2696